**Tautomers (calculated, isolated molecules, 298.15 K, ±0.016 eV)**

| tautomer A | tautomer B | ΔH (A to B) (eV) | ΔG (A to B) (eV) | B at equilibrium (%) |
| --- | --- | --- | --- | --- |
| CC(=O)OC=CN(C)C | C=C(O)OC=CN(C)C | 1.111 | 1.139 | <1 |
| CC(=O)OC=C[N+](=O)[O-] | C=C(O)OC=C=[N+]([O-])O | 2.764 | 2.801 | <1 |
| CC(=O)OC=C[N+](=O)[O-] | CC(=O)OC=C=[N+]([O-])O | 1.684 | 1.647 | <1 |
| CC(=O)OC=C[N+](=O)[O-] | C=C(O)OC=C[N+](=O)[O-] | 1.116 | 1.134 | <1 |
| CC(C)(C)C=C[N+](=O)[O-] | CC(C)(C)C=C=[N+]([O-])O | 1.613 | 1.581 | <1 |
| CC(C)C=CS | CC(C)CC=S | 0.040 | 0.063 | 8 |
| CC=CCC(C)=O | CCC=CC(C)=O | -0.074 | -0.044 | 85 |
| CC=CCC(C)=O | C=C(O)CC=CC | 0.487 | 0.516 | <1 |
| CC=CCC(C)=O | C=C(O)C=CCC | 0.386 | 0.424 | <1 |
| CC=CCC(C)=O | CC=CC=C(C)O | 0.244 | 0.266 | <1 |
| CC=C[N+](=O)[O-] | CC=C=[N+]([O-])O | 1.838 | 1.806 | <1 |
| CCC=CCC(=O)O | CCC=CC=C(O)O | 0.898 | 0.887 | <1 |
| CCC=CCC(C)=O | C=C(O)C=CCCC | 0.369 | 0.400 | <1 |
| CCC=CCC(C)=O | CCC=CC=C(C)O | 0.246 | 0.263 | <1 |
| CCC=CCC(C)=O | C=C(O)CC=CCC | 0.485 | 0.519 | <1 |
| CCC=CCC(C)=O | CCCC=CC(C)=O | -0.089 | -0.081 | 96 |
| CCC=CN | CCCC=N | -0.096 | -0.091 | 97 |
| CN(C)C=CC(N)=O | CN(C)C=CC(=N)O | 0.497 | 0.520 | <1 |
| CN(C)C=CN | CN(C)CC=N | 0.022 | 0.041 | 17 |
| COC(=O)C=CN | COC(O)=CC=N | 0.745 | 0.808 | <1 |
| COC(=O)C=CN | COC(=O)CC=N | 0.371 | 0.352 | <1 |